A relaxed molecule, calculated positions (Å). Atoms in no particular order

atom x y z
H1 -4.407 -0.626 -1.016
H2 1.870 -1.468 1.345
C3 1.375 0.160 -0.007
C4 -2.196 0.774 1.092
C5 -0.095 0.146 0.297
C6 -0.801 1.043 1.052
H7 1.174 1.518 -1.691
H8 2.706 0.635 -1.647
S9 -1.147 -1.053 -0.357
C10 1.635 0.560 -1.460
H11 1.808 0.923 0.645
H12 1.222 -0.188 -2.138
H13 1.631 -1.967 -0.329
C14 2.036 -1.180 0.309
H15 -2.922 1.361 1.632
H16 3.109 -1.126 0.130
C17 -2.538 -0.331 0.362
S18 -4.128 -1.056 0.221
H19 -0.331 1.875 1.557

Bonds of each atom but hydrogen, with their lengths:
C3: C5 1.501, C10 1.529, H11 1.093, C14 1.527
C4: C6 1.421, H15 1.079, C17 1.368
C5: C3 1.501, C6 1.369, S9 1.724
C6: C4 1.421, C5 1.369, H19 1.081
S9: C5 1.724, C17 1.724
C10: C3 1.529, H7 1.088, H8 1.090, H12 1.091
C14: H2 1.088, C3 1.527, H13 1.091, H16 1.089
C17: C4 1.368, S9 1.724, S18 1.753
S18: H1 1.339, C17 1.753

Aromatic bonds: C4:C6, C4:C17, C5:C6, C5:S9, S9:C17

SMILES: CC(C)c1ccc(S)s1

Atoms in the order of the SMILES: C10, C3, C14, C5, C6, C4, C17, S18, S9